Computed acidities (gas phase, 298.15 K, machine-learned potential, ±1.9 kJ/mol)

OCC1CCSCC1

| ion formed | atom | deprotonation enthalpy (kJ/mol) |
| --- | --- | --- |
| [O-]CC1CCSCC1 | O | 1547 |

ON=Cn1cnnc1

| ion formed | atom | deprotonation enthalpy (kJ/mol) |
| --- | --- | --- |
| [O-]N=Cn1cnnc1 | O | 1425 |

OCC1CCC(F)C1

| ion formed | atom | deprotonation enthalpy (kJ/mol) |
| --- | --- | --- |
| [O-]CC1CCC(F)C1 | O | 1545 |

CS(=O)(=O)CC(N)=S

| ion formed | atom | deprotonation enthalpy (kJ/mol) |
| --- | --- | --- |
| CS(=O)(=O)[CH-]C(N)=S | C | 1394 |
| CS(=O)(=O)CC([NH-])=S | N | 1401 |
| [CH2-]S(=O)(=O)CC(N)=S | C | 1482 |